Calculated reaction enthalpies from bond strengths (gas phase, 298.15 K, bond dissociation enthalpies in kJ/mol, ±2 kJ/mol):

CC(C)C(C)CCF + C → CF + CCC(C)C(C)C: ΔH 25.8 kJ/mol
  broken: F-C in CC(C)C(C)CCF 472.2, C-H in C 438.0
  formed: F-C in CF 461.5, C-H in CCC(C)C(C)C 422.9

COc1ccc(OC(=O)CC(=O)O)cc1 + N → NC(=O)CC(=O)O + COc1ccc(O)cc1: ΔH -18.1 kJ/mol
  broken: C-O in COc1ccc(OC(=O)CC(=O)O)cc1 306.9, N-H in N 448.6
  formed: C-N in NC(=O)CC(=O)O 426.9, O-H in COc1ccc(O)cc1 346.7

CC(O)(C#N)c1ccc(C#N)cc1 + OO → CC(O)(O)C#N + N#Cc1ccc(O)cc1: ΔH -256.2 kJ/mol
  broken: C-C in CC(O)(C#N)c1ccc(C#N)cc1 369.8, O-O in OO 209.5
  formed: C-O in CC(O)(O)C#N 364.8, C-O in N#Cc1ccc(O)cc1 470.7

CN(CCl)C(=O)CC=O + CCl → CCC(=O)N(C)CCl + O=CCl: ΔH -32.5 kJ/mol
  broken: C-C in CN(CCl)C(=O)CC=O 329.4, C-Cl in CCl 349.7
  formed: C-C in CCC(=O)N(C)CCl 364.5, C-Cl in O=CCl 347.1